## Calculated tautomeric equilibria (gas phase, 298.15 K, from a machine-learned potential, ±1.5 kJ/mol)

tautomer A,tautomer B,ΔH (A to B) (kJ/mol),ΔG (A to B) (kJ/mol)
O=C(NCS)NCS,OC(=NCS)NCS,64,63
C#CCNCC(=O)OC,C#CCNC=C(O)OC,110,109
C#CCNCC(N)=O,C#CCNCC(=N)O,50,51
C#CCNCC(N)=O,C#CCNC=C(N)O,86,87
C#CCNCC=O,C#CCNC=CO,24,23
C#CCNCOC(C)=O,C#CCNCOC(=C)O,111,114
C=CCNCC(=O)OC,C=CCNC=C(O)OC,109,111